# Enthalpies of isomers (calculated, gas phase, 298.15 K)

## C12H21NOS2 (±1.1 kJ/mol)

isomer                                    enthalpy above the lowest of these (kJ/mol)
O/N=C/[C@@H]1CCC[C@H](S[C@@H]2CCCSC2)C1   0
O/N=C/[C@@H]1CCC[C@H](S[C@H]2CCCSC2)C1    1
O/N=C/[C@@H]1CCC[C@@H](S[C@@H]2CCCSC2)C1  2
O/N=C/[C@@H]1CCC[C@@H](S[C@H]2CCCSC2)C1   3

## C12H22O (±2 kJ/mol)

isomer                                enthalpy above the lowest of these (kJ/mol)
OCC[C@@H]1CC[C@H]2CCCC[C@@H]2C1       0
CC[C@@H]1C[C@H](C(C)(C)C)CCC1=O       5
CC(C)(C)[C@@H]1OCC[C@@H]2CCC[C@@H]21  43
OC[C@@H]1CC[C@@H](CC2CCCC2)C1         53
CC(C)CC(=O)/C=C/CC(C)(C)C             61
CC(C)C/C=C/C(=O)CC(C)(C)C             66
C1CCC[C@@H]2OCCCC[C@H]2CC1            98
CC(C)(C)[C@@H]1CCC[C@H](C2CC2)O1      113
COC[C@H]1CC[C@H](C2CCC2)CC1           141
C=C[C@@H](O/C=C/C(C)(C)C)C(C)C        165
C=C(CO/C=C/C(C)(C)C)C(C)C             168
C=C[C@@H](OC/C=C/CC)C(C)(C)C          180

## C12H23N2P (±1 kJ/mol)

isomer                                    enthalpy above the lowest of these (kJ/mol)
C#C[C@@]1(P(C)C)CCC[C@@H](N)[C@H](NC)C1   0
C#C[C@@]1(P(C)C)CCC[C@H](N)[C@@H](NC)C1   1
C#C[C@@]1(P(C)C)CCC[C@@H](N)[C@@H](NC)C1  6
C#C[C@@]1(P(C)C)CCC[C@H](N)[C@H](NC)C1    8

## C8H8O4S (±2 kJ/mol)

isomer                    enthalpy above the lowest of these (kJ/mol)
COC(=O)c1ccc(C(=O)OC)s1   0
CS(=O)(=O)c1ccc(O)cc1C=O  85
CSc1oc(C=O)cc1OC(C)=O     114

## C10H13NO (±2 kJ/mol)

isomer                        enthalpy above the lowest of these (kJ/mol)
CCc1cccc(C(=O)NC)c1           0
CC(=O)[C@@H]1CCC=C[C@H]1CC#N  95
C=C(C)c1cccnc1CCO             110
Nc1cccc(OCC2CC2)c1            161
COC/C(C)=C\c1ccncc1           166
COc1ccc([C@@H]2N[C@H]2C)cc1   188

## C8H12O5S (±1 kJ/mol)

isomer                              enthalpy above the lowest of these (kJ/mol)
C=CO[C@@H](/C=C/S(C)(=O)=O)C(=O)OC  0
C=CO[C@@H](/C=C\S(C)(=O)=O)C(=O)OC  9

## C8H12BF2N3O4S (±1.2 kJ/mol)

isomer                                            enthalpy above the lowest of these (kJ/mol)
CN[C@@H]1O[C@@H](B(O)O)[C@@H](Cc2cnno2)C(F)(F)S1  0
CN[C@@H]1O[C@H](B(O)O)[C@H](Cc2cnno2)C(F)(F)S1    0
CN[C@@H]1O[C@H](B(O)O)[C@@H](Cc2cnno2)C(F)(F)S1   5
CN[C@@H]1O[C@@H](B(O)O)[C@H](Cc2cnno2)C(F)(F)S1   17

## C9H19NO (±0.9 kJ/mol)

isomer                enthalpy above the lowest of these (kJ/mol)
CN(C)CO/C=C/C(C)(C)C  0
CN(C)CO/C=C\C(C)(C)C  6